One bond to hydrogen stretched or pressed: calculated positions (Å) and forces (kcal/mol/Å, ±0.2); atoms in the order of the SMILES, hydrogens last

molecule,bond,relaxed length (Å),length (Å),"force on H, away from its neighbour (kcal/mol/Å)",energy above the relaxed shape (kcal/mol)
CS[C@H]1C(=O)NC(=O)[C@H]1c1ccc([N+](=O)[O-])cc1,C3–H22,1.088,1.196,-60.2,3.6
N#CC/C=C\C=C/C(F)(F)F,C4–H14,1.083,1.299,-96.0,12.8
C=CC[C@@H]1C=C[C@@H](C(=O)OC)C=C1,C3–H18,1.094,1.314,-87.3,11.8
CO/C(CP(C)C)=N/Cc1ccco1,C6–H20,1.088,1.001,86.8,3.5
CS[C@H]1CCC=C1C(=O)O,C4–H16,1.087,0.957,148.0,8.5
C=C[C@H](CC)OC(=O)CCC#N,C2–H15,1.085,1.194,-63.1,3.8

CS[C@H]1C(=O)NC(=O)[C@H]1c1ccc([N+](=O)[O-])cc1

atom,x (Å),y (Å),z (Å),Fx (kcal/mol/Å),Fy (kcal/mol/Å),Fz (kcal/mol/Å)
C1,1.363,-0.279,-3.476,0.2,0.4,0.4
S2,0.680,-0.570,-1.833,-0.4,2.4,-0.2
C3,-0.345,0.921,-1.666,32.8,44.0,-8.6
C4,-1.485,0.841,-2.668,1.5,1.6,0.2
O5,-1.439,1.057,-3.851,-0.3,-0.1,-1.3
N6,-2.608,0.434,-1.971,0.0,-0.1,0.9
C7,-2.439,0.365,-0.599,0.2,0.0,-0.9
O8,-3.260,-0.033,0.184,0.0,0.1,0.0
C9,-1.060,0.948,-0.298,0.8,0.8,-0.2
C10,-0.329,0.323,0.858,0.3,-0.4,0.2
C11,-0.527,-1.009,1.223,-0.3,0.5,-0.5
C12,0.210,-1.572,2.256,-0.1,-0.7,0.2
C13,1.140,-0.786,2.914,0.3,0.2,0.0
N14,1.927,-1.379,4.003,-0.4,0.2,0.0
O15,1.710,-2.547,4.287,0.0,-0.3,0.0
O16,2.750,-0.666,4.558,0.2,0.2,0.1
C17,1.354,0.543,2.583,0.0,0.2,-0.1
C18,0.608,1.090,1.550,0.1,-0.4,0.5
H19,0.587,-0.266,-4.233,-0.2,0.0,-0.2
H20,1.917,0.657,-3.493,-0.4,-0.2,0.3
H21,2.049,-1.102,-3.658,0.2,-0.6,-0.2
H22,0.329,1.888,-1.871,-34.6,-48.3,9.7
H23,-3.475,0.192,-2.424,0.3,0.1,0.0
H24,-1.250,1.998,-0.056,-0.1,0.0,0.1
H25,-1.262,-1.610,0.709,0.1,0.0,0.1
H26,0.072,-2.600,2.553,0.1,0.4,-0.2
H27,2.085,1.120,3.127,-0.1,-0.2,-0.1
H28,0.759,2.126,1.278,0.0,0.3,-0.2

N#CC/C=C\C=C/C(F)(F)F

atom,x (Å),y (Å),z (Å),Fx (kcal/mol/Å),Fy (kcal/mol/Å),Fz (kcal/mol/Å)
N1,2.060,0.240,3.990,-1.0,-0.6,-0.9
C2,1.291,-0.210,3.254,1.0,0.6,0.7
C3,0.308,-0.766,2.319,-2.2,3.6,3.8
C4,-0.380,0.317,1.536,-41.9,58.0,47.6
C5,-0.409,0.438,0.202,-2.9,4.0,2.4
C6,0.267,-0.443,-0.737,0.8,-0.8,0.6
C7,0.182,-0.366,-2.072,-0.8,0.7,0.8
C8,-0.655,0.639,-2.801,0.3,-0.2,0.2
F9,-0.273,1.901,-2.558,-0.2,-0.3,-0.1
F10,-1.952,0.561,-2.471,0.3,0.2,-0.1
F11,-0.570,0.447,-4.120,-0.1,0.2,0.1
H12,-0.427,-1.319,2.906,0.0,-0.1,-0.3
H13,0.813,-1.485,1.678,-0.1,0.2,-1.1
H14,-1.012,1.199,2.251,46.8,-65.2,-52.7
H15,-0.975,1.261,-0.211,0.0,0.0,-0.4
H16,0.904,-1.221,-0.338,-0.2,0.2,-0.3
H17,0.725,-1.048,-2.706,0.3,-0.4,-0.3

C=CC[C@@H]1C=C[C@@H](C(=O)OC)C=C1

atom,x (Å),y (Å),z (Å),Fx (kcal/mol/Å),Fy (kcal/mol/Å),Fz (kcal/mol/Å)
C1,-2.645,1.464,3.263,-1.2,-1.3,-0.2
C2,-1.970,2.143,2.337,-0.1,4.4,-4.3
C3,-1.957,1.812,0.878,-21.8,58.9,-35.9
C4,-0.550,1.443,0.362,-2.0,5.5,-2.9
C5,-0.541,1.366,-1.133,0.7,-0.7,-0.3
C6,-0.166,0.296,-1.830,0.0,0.5,-0.5
C7,0.291,-0.980,-1.195,-0.1,-0.2,-0.1
C8,1.664,-1.377,-1.709,0.7,0.8,-0.4
O9,2.367,-0.711,-2.423,-0.5,-0.4,0.3
O10,2.005,-2.597,-1.261,-0.2,-0.5,0.0
C11,3.300,-3.042,-1.680,0.4,-0.2,0.3
C12,0.301,-0.910,0.308,0.3,-1.2,-0.3
C13,-0.063,0.174,0.991,-1.7,0.3,1.4
H14,-3.252,0.608,2.996,-0.1,0.4,0.1
H15,-2.613,1.747,4.305,0.4,-0.2,-0.3
H16,-1.368,2.994,2.641,0.1,-0.4,-0.1
H17,-2.640,0.987,0.673,-1.9,3.2,-2.7
H18,-2.378,2.852,0.194,27.4,-69.3,45.4
H19,0.118,2.259,0.665,0.0,-0.3,0.0
H20,-0.866,2.254,-1.664,-0.1,0.1,0.3
H21,-0.169,0.328,-2.911,-0.1,-0.2,0.3
H22,-0.372,-1.801,-1.495,-0.1,0.0,0.2
H23,4.067,-2.363,-1.318,-0.1,0.1,-0.1
H24,3.424,-4.027,-1.246,-0.1,0.1,0.0
H25,3.351,-3.091,-2.764,-0.2,0.1,-0.2
H26,0.625,-1.800,0.831,0.0,0.6,-0.2
H27,-0.038,0.146,2.074,0.1,0.0,0.0

CO/C(CP(C)C)=N/Cc1ccco1

atom,x (Å),y (Å),z (Å),Fx (kcal/mol/Å),Fy (kcal/mol/Å),Fz (kcal/mol/Å)
C1,2.864,-0.392,1.645,0.5,0.0,-0.1
O2,1.677,0.397,1.707,-0.3,0.1,-0.2
C3,1.159,0.767,0.514,0.5,0.1,0.0
C4,-0.098,1.550,0.705,-0.4,-0.3,0.0
P5,-1.581,0.572,1.300,0.5,0.3,1.1
C6,-1.142,-1.146,0.831,5.4,9.2,81.0
C7,-1.200,0.476,3.094,0.5,0.0,-0.1
N8,1.736,0.411,-0.559,0.2,-0.1,0.6
C9,1.190,0.841,-1.841,-0.1,0.1,-0.7
C10,-0.009,0.074,-2.272,0.2,-0.1,-0.1
C11,-1.304,0.422,-2.489,-0.7,0.9,0.4
C12,-1.983,-0.770,-2.899,0.9,-0.5,0.2
C13,-1.046,-1.749,-2.898,-0.6,1.2,0.1
O14,0.164,-1.253,-2.522,0.1,-0.6,0.2
H15,3.126,-0.597,2.678,-0.1,0.0,-0.3
H16,3.660,0.154,1.144,-0.3,-0.2,0.2
H17,2.681,-1.316,1.099,0.0,0.1,0.2
H18,-0.381,2.039,-0.223,0.0,0.1,0.0
H19,0.067,2.321,1.458,0.1,0.1,0.0
H20,-1.214,-1.270,-0.160,-6.1,-10.2,-86.0
H21,-0.143,-1.429,1.163,0.3,0.2,1.7
H22,-1.869,-1.806,1.306,0.4,0.5,1.4
H23,-1.294,1.465,3.541,0.0,0.1,0.2
H24,-1.935,-0.176,3.565,-0.2,-0.1,0.1
H25,-0.198,0.090,3.280,-0.6,0.3,-0.2
H26,1.979,0.708,-2.581,-0.2,0.0,0.2
H27,0.922,1.900,-1.845,0.0,0.1,0.1
H28,-1.726,1.406,-2.368,0.2,-0.5,0.0
H29,-3.021,-0.881,-3.155,-0.4,0.0,-0.1
H30,-1.073,-2.796,-3.131,0.1,-0.5,0.0

CS[C@H]1CCC=C1C(=O)O

atom,x (Å),y (Å),z (Å),Fx (kcal/mol/Å),Fy (kcal/mol/Å),Fz (kcal/mol/Å)
C1,-1.303,0.827,-1.791,-0.5,-0.1,-0.6
S2,0.068,-0.271,-2.180,0.4,0.1,-0.4
C3,0.996,-0.234,-0.616,0.2,-0.7,2.7
C4,1.334,1.176,-0.087,4.1,-97.7,102.9
C5,0.326,1.456,1.045,0.4,-1.4,0.9
C6,-0.192,0.092,1.396,-0.5,0.0,0.5
C7,0.202,-0.830,0.510,0.0,-1.2,-0.6
C8,-0.072,-2.276,0.574,-0.1,0.9,0.2
O9,0.491,-3.104,-0.096,0.0,-0.2,-0.2
O10,-1.009,-2.596,1.493,0.1,-0.2,0.0
H11,-1.845,0.482,-0.912,-0.1,0.0,0.2
H12,-1.971,0.795,-2.649,0.3,0.0,0.5
H13,-0.969,1.852,-1.647,-0.1,0.4,0.0
H14,1.884,-0.821,-0.843,0.0,-0.3,-0.2
H15,2.343,1.156,0.327,-0.5,-1.5,1.5
H16,1.317,1.833,-0.782,-3.7,101.6,-107.6
H17,-0.496,2.100,0.724,-0.1,0.3,-0.3
H18,0.791,1.946,1.900,0.0,0.1,0.4
H19,-0.812,-0.117,2.256,0.0,0.0,-0.1
H20,-1.079,-3.558,1.470,-0.1,-0.1,0.1

C=C[C@H](CC)OC(=O)CCC#N

atom,x (Å),y (Å),z (Å),Fx (kcal/mol/Å),Fy (kcal/mol/Å),Fz (kcal/mol/Å)
C1,0.696,1.525,2.777,3.3,0.6,-0.2
C2,1.223,0.601,1.977,56.5,-0.4,-11.1
C3,0.416,-0.470,1.319,2.8,0.2,-1.6
C4,0.981,-1.858,1.539,0.5,-0.7,-0.1
C5,0.134,-2.951,0.906,-0.3,0.3,0.3
O6,0.434,-0.247,-0.119,0.0,-0.4,0.7
C7,-0.489,0.595,-0.598,-0.1,0.5,-0.7
O8,-1.356,1.116,0.058,-0.3,0.0,0.5
C9,-0.299,0.806,-2.078,0.0,-0.5,-0.4
C10,-1.427,1.652,-2.656,0.2,0.1,-0.3
C11,-1.235,1.874,-4.089,0.0,-0.3,0.9
N12,-1.057,2.032,-5.220,0.0,0.2,-0.5
H13,1.310,2.280,3.245,-0.2,0.1,0.2
H14,-0.367,1.549,2.973,-0.4,-0.5,-0.3
H15,2.394,0.593,1.745,-61.9,0.3,12.1
H16,-0.621,-0.413,1.651,0.2,0.4,0.4
H17,1.054,-2.009,2.618,0.0,-0.1,0.0
H18,1.999,-1.887,1.145,-0.4,0.3,0.2
H19,0.073,-2.819,-0.172,0.0,-0.1,0.0
H20,-0.880,-2.938,1.308,0.1,-0.1,-0.1
H21,0.559,-3.933,1.103,0.0,0.0,-0.1
H22,0.667,1.289,-2.230,0.2,0.0,0.0
H23,-0.240,-0.165,-2.568,0.0,0.3,0.2
H24,-2.387,1.162,-2.501,0.0,0.1,0.1
H25,-1.477,2.614,-2.151,-0.1,-0.1,-0.1